## Conformers, calculated (gas phase, atoms numbered as in the SMILES, hydrogens last, from a machine-learned potential, ±0.1 kcal/mol)

### Nc1ccc(/C=C/C=C\c2cccs2)cc1

| conformer | shape | energy above the lowest (kcal/mol) |
| --- | --- | --- |
| 1 | H17-N1-C2-C3 -156°; C4-C5-C6-C7 -179°; C6-C7-C8-C9 -180°; C8-C9-C10-C11 -177° | 0.00 |
| 2 | H17-N1-C2-C3 -27°; C4-C5-C6-C7 2°; C6-C7-C8-C9 -174°; C8-C9-C10-C11 34° | 0.77 |
| 3 | H17-N1-C2-C3 156°; C4-C5-C6-C7 178°; C6-C7-C8-C9 -43°; C8-C9-C10-C11 -17° | 5.47 |

### Nc1ccc(/C=C\C=C\c2cccs2)cc1

| conformer | shape | energy above the lowest (kcal/mol) |
| --- | --- | --- |
| 1 | H17-N1-C2-C3 157°; C4-C5-C6-C7 -144°; C6-C7-C8-C9 -176°; C8-C9-C10-C11 179° | 0.00 |
| 2 | H17-N1-C2-C3 157°; C4-C5-C6-C7 -144°; C6-C7-C8-C9 -174°; C8-C9-C10-C11 2° | 1.11 |
| 3 | H17-N1-C2-C3 -27°; C4-C5-C6-C7 -90°; C6-C7-C8-C9 180°; C8-C9-C10-C11 1° | 3.12 |
| 4 | H17-N1-C2-C3 156°; C4-C5-C6-C7 143°; C6-C7-C8-C9 -34°; C8-C9-C10-C11 -178° | 4.15 |
| 5 | H17-N1-C2-C3 27°; C4-C5-C6-C7 -38°; C6-C7-C8-C9 -36°; C8-C9-C10-C11 179° | 4.21 |

### C[S@](=O)[C@H]1C(=O)OC[C@H]1C1CC1

| conformer | shape | energy above the lowest (kcal/mol) |
| --- | --- | --- |
| 1 | C1-S2-C4-C5 59°; C8-C9-C10-C11 -89° | 0.00 |
| 2 | C1-S2-C4-C5 65°; C8-C9-C10-C11 -33° | 1.36 |
| 3 | C1-S2-C4-C5 70°; C8-C9-C10-C11 -155° | 3.29 |
| 4 | C1-S2-C4-C5 -51°; C8-C9-C10-C11 -87° | 4.24 |
| 5 | C1-S2-C4-C5 62°; C8-C9-C10-C11 69° | 4.32 |

### C[S@](=O)[C@H]1C(=O)OC[C@@H]1C1CC1

| conformer | shape | energy above the lowest (kcal/mol) |
| --- | --- | --- |
| 1 | C1-S2-C4-C5 57°; C8-C9-C10-C11 160° | 0.00 |
| 2 | C1-S2-C4-C5 56°; C8-C9-C10-C11 -29° | 0.77 |
| 3 | C1-S2-C4-C5 -49°; C8-C9-C10-C11 161° | 1.12 |
| 4 | C1-S2-C4-C5 56°; C8-C9-C10-C11 -85° | 1.22 |
| 5 | C1-S2-C4-C5 57°; C8-C9-C10-C11 83° | 1.60 |

### C[S@](=O)[C@@H]1C(=O)OC[C@H]1C1CC1

| conformer | shape | energy above the lowest (kcal/mol) |
| --- | --- | --- |
| 1 | C1-S2-C4-C5 -77°; C8-C9-C10-C11 -161° | 0.00 |
| 2 | C1-S2-C4-C5 -79°; C8-C9-C10-C11 -86° | 0.77 |
| 3 | C1-S2-C4-C5 -76°; C8-C9-C10-C11 29° | 1.18 |
| 4 | C1-S2-C4-C5 -75°; C8-C9-C10-C11 87° | 1.65 |
| 5 | C1-S2-C4-C5 -167°; C8-C9-C10-C11 -89° | 1.75 |

### COC(=O)n1cnc(C(=O)O)c1[C@H](C)c1nnc[nH]1

| conformer | shape | energy above the lowest (kcal/mol) |
| --- | --- | --- |
| 1 | C1-O2-C3-O4 0°; O2-C3-N5-C6 158°; N7-C8-C9-O10 -169°; C8-C9-O11-H24 -2°; C8-C12-C13-C14 46°; hydrogen bond O11-H···N7 2.01 Å; hydrogen bond N19-H···O10 1.91 Å | 0.00 |
| 2 | C1-O2-C3-O4 1°; O2-C3-N5-C6 21°; N7-C8-C9-O10 -175°; C8-C9-O11-H24 -1°; C8-C12-C13-C14 59°; hydrogen bond O11-H···N7 1.99 Å; hydrogen bond N19-H···O10 1.89 Å | 0.39 |
| 3 | C1-O2-C3-O4 5°; O2-C3-N5-C6 -146°; N7-C8-C9-O10 168°; C8-C9-O11-H24 2°; C8-C12-C13-C14 -133°; hydrogen bond O11-H···N7 2.10 Å; hydrogen bond N19-H···O10 2.10 Å | 1.18 |
| 4 | C1-O2-C3-O4 2°; O2-C3-N5-C6 -21°; N7-C8-C9-O10 -177°; C8-C9-O11-H24 0°; C8-C12-C13-C14 -101°; hydrogen bond O11-H···N7 2.08 Å | 2.81 |